Calculated torsional energies (isolated molecules, the rest relaxed at each angle, atoms numbered as in the SMILES, hydrogens last, ±0.4 kJ/mol)

CC#CC(=O)CCl

C3-C4-C6-Cl7 angle (degrees)  energy (kJ/mol)
0                             1
30                            0
60                            0
90                            4
120                           8
150                           5
180                           0
210                           5
240                           8
270                           4
300                           0
330                           0

CN(C)c1ccncn1

C1-N2-C4-C5 angle (degrees)  energy (kJ/mol)
0                            1
30                           3
60                           13
90                           31
120                          17
150                          2
180                          1
210                          2
240                          17
270                          31
300                          13
330                          3

BrC1=CCC[C@@H]1Oc1ccccc1

C6-O7-C8-C9 angle (degrees)  energy (kJ/mol)
0                            0
30                           5
60                           8
90                           11
120                          10
150                          3
180                          0
210                          5
240                          8
270                          11
300                          10
330                          3